# Reaction enthalpies from bond strengths (calculated, gas phase, 298.15 K, bond dissociation enthalpies in kcal/mol, machine-learned potential, ±0.5 kcal/mol)

FC(F)(F)OCN=CCCl + N (ammonia) → NOC(F)(F)F + CN=CCCl: ΔH 39.6 kcal/mol
  broken: O-C in FC(F)(F)OCN=CCCl 87.7, N-H in N (ammonia) 107.2
  formed: O-N in NOC(F)(F)F 66.6, C-H in CN=CCCl 88.7

NC(=O)COC(=O)CC=O + CCl (chloromethane) → CNC(=O)COC(=O)CC=O + Cl (hydrogen chloride): ΔH 1.3 kcal/mol
  broken: N-H in NC(=O)COC(=O)CC=O 115.7, C-Cl in CCl (chloromethane) 83.6
  formed: N-C in CNC(=O)COC(=O)CC=O 95.0, H-Cl in Cl (hydrogen chloride) 103.0